Calculated conformers (gas phase, atoms numbered as in the SMILES, hydrogens last, ±0.4 kJ/mol)

O=S(=O)(Nc1ccccc1)c1cccc(/C=N/O)c1

conformer  shape                                                                                                 relative energy (kJ/mol)
1          O1-S2-N4-C5 58°; S2-N4-C5-C6 -69°; O1-S2-C11-C12 152°; C14-C15-C16-N17 1°; C16-N17-O18-H30 179°       0.0
2          O1-S2-N4-C5 171°; S2-N4-C5-C6 -115°; O1-S2-C11-C12 163°; C14-C15-C16-N17 3°; C16-N17-O18-H30 -180°    1.1
3          O1-S2-N4-C5 59°; S2-N4-C5-C6 -65°; O1-S2-C11-C12 -25°; C14-C15-C16-N17 -176°; C16-N17-O18-H30 180°    1.9
4          O1-S2-N4-C5 -60°; S2-N4-C5-C6 -118°; O1-S2-C11-C12 -157°; C14-C15-C16-N17 179°; C16-N17-O18-H30 179°  2.0

O=S(=O)(Nc1ccccc1)c1cccc(/C=N\O)c1

conformer  shape                                                                                                relative energy (kJ/mol)
1          O1-S2-N4-C5 170°; S2-N4-C5-C6 66°; O1-S2-C11-C12 -18°; C14-C15-C16-N17 0°; C16-N17-O18-H30 179°      0.0
2          O1-S2-N4-C5 54°; S2-N4-C5-C6 115°; O1-S2-C11-C12 145°; C14-C15-C16-N17 164°; C16-N17-O18-H30 -177°   0.8
3          O1-S2-N4-C5 170°; S2-N4-C5-C6 64°; O1-S2-C11-C12 163°; C14-C15-C16-N17 4°; C16-N17-O18-H30 -180°     1.2
4          O1-S2-N4-C5 167°; S2-N4-C5-C6 -115°; O1-S2-C11-C12 154°; C14-C15-C16-N17 174°; C16-N17-O18-H30 180°  1.2